# Calculated bond dissociation enthalpies (isolated molecules, 298.15 K, ±0.5 kcal/mol)

## NCC=CC(=O)CO

bond  radicals formed          bond dissociation enthalpy (kcal/mol)
C-H   NCC=[C]C(=O)CO + [H]     110.0
O-H   NCC=CC(=O)C[O] + [H]     108.4
C-H   NC[C]=CC(=O)CO + [H]     107.8
N-H   [NH]CC=CC(=O)CO + [H]    100.2
C-C   [CH]=CCN + O=[C]CO       100.2
C-C   [CH2]N + [CH]=CC(=O)CO   94.9
C-O   [CH2]C(=O)C=CCN + [OH]   90.4
C-C   NCC=C[C]=O + [CH2]O      82.4
C-H   NCC=CC(=O)[CH]O + [H]    80.0
C-H   N[CH]C=CC(=O)CO + [H]    72.1
C-N   [NH2] + [CH2]C=CC(=O)CO  68.6

## NCCC(=O)C=CCF

bond  radicals formed           bond dissociation enthalpy (kcal/mol)
C-H   NCCC(=O)[C]=CCF + [H]     111.7
C-H   NCCC(=O)C=[C]CF + [H]     110.2
C-C   [CH]=CC(=O)CCN + [CH2]F   102.4
N-H   [NH]CCC(=O)C=CCF + [H]    100.8
C-C   NCC[C]=O + [CH]=CCF       97.5
C-F   [CH2]C=CC(=O)CCN + [F]    94.9
C-H   NC[CH]C(=O)C=CCF + [H]    92.7
C-H   N[CH]CC(=O)C=CCF + [H]    92.5
C-N   [NH2] + [CH2]CC(=O)C=CCF  86.7
C-C   [CH2]CN + O=[C]C=CCF      85.8
C-H   NCCC(=O)C=C[CH]F + [H]    81.0
C-C   [CH2]N + [CH2]C(=O)C=CCF  77.7

## NCCC(=O)C=CCS

bond  radicals formed           bond dissociation enthalpy (kcal/mol)
C-H   NCCC(=O)[C]=CCS + [H]     110.5
C-H   NCCC(=O)C=[C]CS + [H]     107.8
N-H   [NH]CCC(=O)C=CCS + [H]    101.1
C-C   NCC[C]=O + [CH]=CCS       96.9
C-C   [CH]=CC(=O)CCN + [CH2]S   94.9
C-H   NC[CH]C(=O)C=CCS + [H]    93.5
C-H   N[CH]CC(=O)C=CCS + [H]    92.0
S-H   NCCC(=O)C=CC[S] + [H]     87.7
C-N   [NH2] + [CH2]CC(=O)C=CCS  86.7
C-C   [CH2]CN + O=[C]C=CCS      85.1
C-H   NCCC(=O)C=C[CH]S + [H]    79.4
C-C   [CH2]N + [CH2]C(=O)C=CCS  78.3
C-S   [CH2]C=CC(=O)CCN + [SH]   57.7

## NCCC=CC(=O)CF

bond  radicals formed           bond dissociation enthalpy (kcal/mol)
C-H   NCCC=[C]C(=O)CF + [H]     108.7
C-H   NCC[C]=CC(=O)CF + [H]     107.5
C-F   [CH2]C(=O)C=CCCN + [F]    104.4
C-C   [CH2]CN + [CH]=CC(=O)CF   103.5
N-H   [NH]CCC=CC(=O)CF + [H]    100.3
C-C   [CH]=CCCN + O=[C]CF       98.0
C-H   N[CH]CC=CC(=O)CF + [H]    91.8
C-H   NCCC=CC(=O)[CH]F + [H]    90.4
C-N   [NH2] + [CH2]CC=CC(=O)CF  86.3
C-H   NC[CH]C=CC(=O)CF + [H]    82.6
C-C   NCCC=C[C]=O + [CH2]F      82.3
C-C   [CH2]N + [CH2]C=CC(=O)CF  64.7

## NCCC=CC(=O)CO

bond  radicals formed           bond dissociation enthalpy (kcal/mol)
C-H   NCCC=[C]C(=O)CO + [H]     109.5
O-H   NCCC=CC(=O)C[O] + [H]     108.5
C-H   NCC[C]=CC(=O)CO + [H]     107.8
C-C   [CH2]CN + [CH]=CC(=O)CO   102.7
N-H   [NH]CCC=CC(=O)CO + [H]    100.5
C-C   [CH]=CCCN + O=[C]CO       100.0
C-H   N[CH]CC=CC(=O)CO + [H]    92.4
C-O   [CH2]C(=O)C=CCCN + [OH]   91.0
C-N   [NH2] + [CH2]CC=CC(=O)CO  86.9
C-H   NC[CH]C=CC(=O)CO + [H]    82.5
C-C   NCCC=C[C]=O + [CH2]O      82.3
C-H   NCCC=CC(=O)[CH]O + [H]    79.9
C-C   [CH2]N + [CH2]C=CC(=O)CO  65.6

## NCCC=CC(=O)CS

bond  radicals formed           bond dissociation enthalpy (kcal/mol)
C-H   NCCC=[C]C(=O)CS + [H]     109.2
C-H   NCC[C]=CC(=O)CS + [H]     106.8
C-C   [CH2]CN + [CH]=CC(=O)CS   102.5
N-H   [NH]CCC=CC(=O)CS + [H]    100.5
C-C   [CH]=CCCN + O=[C]CS       97.2
C-H   N[CH]CC=CC(=O)CS + [H]    91.9
S-H   NCCC=CC(=O)C[S] + [H]     87.8
C-N   [NH2] + [CH2]CC=CC(=O)CS  86.9
C-H   NC[CH]C=CC(=O)CS + [H]    83.3
C-H   NCCC=CC(=O)[CH]S + [H]    80.5
C-C   NCCC=C[C]=O + [CH2]S      76.4
C-S   [CH2]C(=O)C=CCCN + [SH]   68.8
C-C   [CH2]N + [CH2]C=CC(=O)CS  65.6

## O=C(C=CCBr)CS

bond  radicals formed          bond dissociation enthalpy (kcal/mol)
C-H   O=C([C]=CCBr)CS + [H]    110.0
C-H   O=C(C=[C]CBr)CS + [H]    109.6
C-C   [CH]=CC(=O)CS + [CH2]Br  100.6
C-C   O=[C]CS + [CH]=CCBr      96.7
S-H   O=C(C=CCBr)C[S] + [H]    87.6
C-H   O=C(C=C[CH]Br)CS + [H]   82.7
C-H   O=C([CH]S)C=CCBr + [H]   80.7
C-C   O=[C]C=CCBr + [CH2]S     77.0
C-S   [CH2]C(=O)C=CCBr + [SH]  67.9
C-Br  [CH2]C=CC(=O)CS + [Br]   52.6

## O=C(C=CCCO)CO

bond  radicals formed           bond dissociation enthalpy (kcal/mol)
C-H   O=C([C]=CCCO)CO + [H]     109.8
O-H   [O]CC(=O)C=CCCO + [H]     108.4
C-H   O=C(C=[C]CCO)CO + [H]     107.1
O-H   [O]CCC=CC(=O)CO + [H]     105.9
C-C   [CH]=CC(=O)CO + [CH2]CO   102.5
C-C   O=[C]CO + [CH]=CCCO       99.4
C-O   [CH2]CC=CC(=O)CO + [OH]   95.2
C-H   O=C(C=CC[CH]O)CO + [H]    92.9
C-O   [CH2]C(=O)C=CCCO + [OH]   89.8
C-H   O=C(C=C[CH]CO)CO + [H]    85.1
C-C   O=[C]C=CCCO + [CH2]O      82.4
C-H   O=C([CH]O)C=CCCO + [H]    79.5
C-C   [CH2]C=CC(=O)CO + [CH2]O  69.7